# Geometry and vibrations (calculated, gas phase, Å, at the energy minimum)

## CC(=O)/C=C\OP(=O)(O)O, C4H7O5P

Vibrational wavenumbers, cm⁻¹: 35, 65, 118, 135, 162, 181, 265, 267, 334, 366, 391, 453, 460, 505, 516, 617, 716, 751, 756, 828, 902, 927, 972, 998, 1006, 1052, 1074, 1113, 1214, 1236, 1294, 1356, 1398, 1445, 1472, 1483, 1662, 1740, 3046, 3116, 3172, 3187, 3207, 3333, 3856
Zero-point energy: 3.297 eV
Entropy at 298.15 K (vibrations below 60 cm^-1 counted as 60): 429.1 J/(mol K)
Rotational constants (GHz): 2.684, 0.704, 0.636

17
CC(=O)/C=C\OP(=O)(O)O
H 2.54 -0.93 3.27
P 1.90 -0.85 1.26
O 0.30 -0.66 1.30
O 0.16 1.50 -0.60
C -1.98 1.58 -1.61
H -1.71 -1.10 -1.31
H -2.91 1.43 -1.05
H -2.13 1.13 -2.59
H -1.76 2.63 -1.71
C -0.46 -1.25 0.33
C -0.85 0.88 -0.91
H 1.60 0.77 -0.09
O 2.34 0.20 0.21
H -0.63 -2.31 0.47
O 2.30 -0.23 2.65
C -1.03 -0.56 -0.66
O 2.32 -2.23 1.05

## CC(=O)C/C=C\OP(=O)(O)O, C5H9O5P

Vibrational wavenumbers, cm⁻¹: 61, 97, 104, 123, 126, 161, 209, 213, 244, 342, 348, 386, 437, 450, 462, 466, 507, 604, 616, 684, 751, 814, 852, 879, 927, 950, 964, 994, 1021, 1062, 1068, 1138, 1174, 1200, 1247, 1301, 1318, 1355, 1397, 1415, 1462, 1476, 1487, 1713, 1756, 3045, 3050, 3095, 3124, 3168, 3193, 3221, 3548, 3861
Zero-point energy: 4.071 eV
Entropy at 298.15 K (vibrations below 60 cm^-1 counted as 60): 450.6 J/(mol K)
Rotational constants (GHz): 1.580, 0.810, 0.677

20
CC(=O)C/C=C\OP(=O)(O)O
H 0.73 -2.35 1.26
O 0.89 0.40 1.65
H -1.22 -0.64 0.77
O 1.18 2.94 1.62
O 1.56 1.68 -0.46
C -1.49 0.36 -1.11
C 0.22 -1.42 -0.55
H 1.67 2.73 2.42
C -1.29 1.62 -0.74
H -1.56 2.47 -1.35
H -1.89 -1.64 -0.50
C 0.56 -2.66 0.22
H -0.26 -3.37 0.21
C -1.17 -0.85 -0.30
O -0.74 2.00 0.48
H -1.93 0.23 -2.09
P 0.75 1.62 0.88
H 1.48 0.85 -0.96
O 1.02 -0.88 -1.28
H 1.47 -3.10 -0.17

## CC(=O)N/C=C/OP(=O)(O)O, C4H8NO5P

Vibrational wavenumbers, cm⁻¹: 18, 23, 39, 68, 95, 122, 156, 184, 262, 264, 329, 334, 394, 407, 441, 466, 479, 534, 544, 620, 645, 815, 859, 928, 956, 963, 990, 1010, 1050, 1058, 1065, 1169, 1210, 1265, 1288, 1321, 1348, 1408, 1479, 1496, 1533, 1750, 1767, 3058, 3140, 3154, 3196, 3238, 3654, 3856, 3858
Zero-point energy: 3.738 eV
Entropy at 298.15 K (vibrations below 60 cm^-1 counted as 60): 482.1 J/(mol K)
Rotational constants (GHz): 3.006, 0.328, 0.319

19
CC(=O)N/C=C/OP(=O)(O)O
H -0.23 -2.03 -3.78
H 1.88 -4.27 -1.63
P 0.54 -2.64 -1.90
H -0.73 3.22 3.29
O 0.45 -1.73 -3.18
C -0.08 2.41 1.44
C 0.43 0.35 0.29
C 0.12 -0.89 -0.10
O 0.99 2.90 1.16
O -0.66 -3.38 -1.56
H -2.07 2.61 2.30
N -0.43 1.14 1.04
O 1.83 -3.49 -2.19
H 1.38 0.81 0.05
H -0.81 -1.39 0.12
H -1.25 4.12 1.87
O 1.06 -1.64 -0.79
C -1.11 3.12 2.27
H -1.32 0.78 1.30

## CC(=O)N/C=C\OP(=O)(O)O, C4H8NO5P

Vibrational wavenumbers, cm⁻¹: 25, 35, 70, 86, 111, 151, 172, 177, 211, 239, 362, 383, 418, 433, 464, 480, 553, 604, 624, 698, 705, 755, 814, 926, 941, 962, 1000, 1006, 1047, 1060, 1062, 1080, 1198, 1267, 1299, 1321, 1402, 1409, 1478, 1496, 1557, 1736, 1771, 3057, 3133, 3168, 3226, 3259, 3515, 3857, 3863
Zero-point energy: 3.761 eV
Entropy at 298.15 K (vibrations below 60 cm^-1 counted as 60): 471.0 J/(mol K)
Rotational constants (GHz): 2.076, 0.517, 0.458

19
CC(=O)N/C=C\OP(=O)(O)O
H -0.85 1.01 -2.79
O 0.76 -0.07 -2.03
O -0.33 -2.26 -2.29
O 0.81 -1.72 -0.05
H 0.31 0.05 0.63
C -0.81 1.19 -0.68
H -0.72 -2.97 -1.77
C -0.74 1.48 1.69
C -0.20 0.90 2.97
O 2.15 -2.05 -2.20
N -0.27 0.87 0.55
H -0.89 0.14 3.33
H 2.86 -2.16 -1.56
H -0.14 1.69 3.72
C -0.38 0.73 -1.86
H 0.78 0.45 2.84
O -1.54 2.39 1.66
H -1.64 1.87 -0.66
P 0.84 -1.54 -1.50

## CC(=O)O/C=C\OP(=O)(O)O, C4H7O6P

Vibrational wavenumbers, cm⁻¹: 33, 44, 75, 112, 138, 153, 205, 234, 249, 335, 376, 407, 445, 460, 487, 539, 584, 595, 627, 746, 765, 885, 890, 909, 931, 992, 1022, 1070, 1072, 1074, 1148, 1160, 1252, 1309, 1355, 1400, 1419, 1479, 1487, 1733, 1800, 3070, 3146, 3189, 3208, 3251, 3581, 3856
Zero-point energy: 3.428 eV
Entropy at 298.15 K (vibrations below 60 cm^-1 counted as 60): 453.9 J/(mol K)
Rotational constants (GHz): 1.919, 0.633, 0.557

18
CC(=O)O/C=C\OP(=O)(O)O
O -0.69 -0.84 3.46
O -1.20 1.06 1.83
C -0.60 -1.64 -0.83
O -0.72 1.08 -0.86
O 1.09 0.88 2.80
O 0.37 -0.73 1.11
C 0.01 0.50 -1.63
H 1.50 0.52 3.60
H -1.05 -2.27 1.13
P -0.18 0.03 2.41
H 0.55 0.87 -3.64
O 0.13 -0.84 -1.69
H -1.12 1.18 0.87
H 1.91 0.81 -2.53
C 0.88 1.15 -2.65
H 0.83 2.23 -2.54
C -0.48 -1.61 0.49
H -1.23 -2.36 -1.32

## CC(C)(C)/C=C/OP(=O)(O)O, C6H13O4P

Vibrational wavenumbers, cm⁻¹: 21, 36, 82, 102, 144, 195, 224, 239, 249, 258, 287, 309, 340, 345, 372, 393, 431, 441, 458, 491, 533, 551, 772, 849, 870, 938, 946, 952, 961, 963, 970, 972, 1051, 1052, 1062, 1066, 1139, 1230, 1246, 1312, 1317, 1331, 1361, 1399, 1403, 1429, 1486, 1492, 1495, 1510, 1511, 1527, 1724, 3026, 3027, 3032, 3102, 3105, 3108, 3110, 3112, 3113, 3155, 3215, 3854, 3857
Zero-point energy: 5.310 eV
Entropy at 298.15 K (vibrations below 60 cm^-1 counted as 60): 479.1 J/(mol K)
Rotational constants (GHz): 2.245, 0.395, 0.394

24
CC(C)(C)/C=C/OP(=O)(O)O
C -2.53 0.15 1.14
H -1.36 2.37 2.21
H -2.92 -0.43 0.31
C 0.46 -0.62 -0.56
H -1.68 1.09 -1.29
O 2.19 -1.13 -3.00
C -0.20 -0.39 0.57
H -2.00 2.45 -0.21
H 0.31 2.02 1.75
H -2.46 -0.50 2.02
H 4.23 -0.53 -1.46
H -3.24 0.95 1.37
O 3.63 -0.99 -0.88
C -1.30 1.65 -0.43
O 2.95 -3.21 -1.68
H -0.03 -1.06 1.40
C -1.16 0.75 0.79
H -0.35 2.10 -0.70
H 2.52 -3.72 -2.38
P 2.48 -1.71 -1.69
C -0.66 1.57 1.98
H -0.55 0.95 2.87
O 1.29 -1.73 -0.66
H 0.38 -0.04 -1.47